**Calculated bonds broken and formed (gas phase, 298.15 K, bond dissociation enthalpies in kcal/mol, ±0.7 kcal/mol)**

CN(C)C1C=CC(Oc2ccccc2)C=C1 + chloromethane (CCl) → methane (C) + CN(CCl)C1C=CC(Oc2ccccc2)C=C1: ΔH -10.2 kcal/mol
  broken: H-C in CN(C)C1C=CC(Oc2ccccc2)C=C1 91.3, C-Cl in chloromethane (CCl) 83.6
  formed: H-C in methane (C) 104.7, C-Cl in CN(CCl)C1C=CC(Oc2ccccc2)C=C1 80.4